Enthalpies of isomers (calculated, gas phase, 298.15 K):

**C17H23N3O2S (±0.04 eV)**

isomer	enthalpy above the lowest of these (eV)
C#C[C@]12CNCC[C@H]1[C@@H](N)CC[C@@H]2S(=O)(=O)Nc1ccccc1	1.299
O=C(Oc1ccccc1)[C@H]1CC[C@H](/C=N/[C@H]2CCSCN2)CN1	0.000
O=C(Nc1ccccc1)[C@H]1C[C@]2(/C=N/O)SCCC[C@H]2CCN1	0.590

**C10H14N4O4S2 (±0.013 eV)**

isomer	enthalpy above the lowest of these (eV)
O=C(O[C@H](O)[C@H]1CCS[C@@H]2COCN[C@H]12)c1nnsn1	0.071
O=C(O[C@H](O)[C@H]1CCS[C@H]2COCN[C@@H]12)c1nnsn1	0.267
O=C(O[C@H](O)[C@@H]1CCS[C@H]2COCN[C@H]12)c1nnsn1	0.163
O=C(O[C@H](O)[C@H]1CCS[C@H]2COCN[C@H]12)c1nnsn1	0.000